Geometry of CN(C)/C=N/CO, C4H10N2O (computed, gas phase, Å, at the energy minimum):

17
CN(C)/C=N/CO
C -0.5151 -1.8446 -0.3712
C 0.0296 0.3884 0.3625
C -0.7770 2.3556 -0.5191
H -1.4765 -1.4238 -0.6466
H -0.6019 2.3170 -2.4277
H -0.6554 -2.8110 0.1092
H 1.6858 -0.7208 1.9301
H 0.6361 0.9842 1.0506
H 2.1017 -1.7412 0.5433
O -0.2396 2.8604 -1.7236
H 0.0735 -1.9831 -1.2830
H 1.0294 -2.3561 1.8114
H -1.8155 2.6764 -0.4054
H -0.1800 2.8037 0.2822
N -0.7401 0.9162 -0.5093
N 0.1420 -0.9514 0.5561
C 1.3030 -1.4698 1.2406

Rotational constants (GHz): 6.460, 1.226, 1.123